Computed isomers (gas phase, 298.15 K)

C14H24N3O2PS (±0.3 kcal/mol):

isomer	relative enthalpy (kcal/mol)
CP(C)[C@@H]1CCCCN[C@@]1(N)S(=O)(=O)Nc1ccccc1	0.0
CP(C)[C@@H]1CCCCN[C@]1(N)S(=O)(=O)Nc1ccccc1	0.7

C14H16O (±0.7 kcal/mol):

isomer	relative enthalpy (kcal/mol)
C=CC[C@@H](C=O)/C=C/c1ccc(C)cc1	0.0
C=CO[C@@H](/C=C/c1ccccc1)C(=C)C	15.1
C=C/C=C/[C@@H](Cc1ccccc1)OC=C	15.3
C=C/C=C\O[C@@H](C=C)Cc1ccccc1	16.6
C=CC(C=C)O/C=C\c1ccc(C)cc1	17.8
C=CC[C@@H](/C=C/c1ccccc1)OC=C	17.9
C=CC/C=C\O[C@@H](C=C)c1ccccc1	22.3
C=CC(C=C)O/C=C\Cc1ccccc1	22.6

C9H13NO4 (±0.2 kcal/mol):

isomer	relative enthalpy (kcal/mol)
CC(=O)N[C@@H]1CCC(=O)[C@H](C(=O)O)C1	0.0
CC(=O)N[C@@H]1CCC(=O)[C@@H](C(=O)O)C1	1.2

C6H5BrN2O2S (±0.5 kcal/mol):

isomer	relative enthalpy (kcal/mol)
COC(=O)c1nc(S)cc(Br)n1	0.0
C#Cc1c(Br)n[nH]c1S(C)(=O)=O	61.6